Reaction energies, computed (gas phase, 298.15 K, machine-learned potential, ±2 kJ/mol):

reaction: type; heat of reaction (kJ/mol)
ClCc1ccc[nH]1 + ClCl -> ClC(Cl)c1ccc[nH]1 + Cl: chlorination of a saturated carbon; -110
ClCc1ccc[nH]1 + O[N+](=O)[O-] -> O=[N+]([O-])c1c[nH]c(CCl)c1 + O: nitration of the aromatic ring with nitric acid; -127
ClCc1ccc[nH]1 + ClCl -> ClCc1[nH]ccc1Cl + Cl: chlorination of the aromatic ring; -116
ClCc1ccc[nH]1 + O -> OCc1ccc[nH]1 + Cl: exchange of chlorine for hydroxyl; 22
C=CC1CCN(F)C1 + BrBr -> FN1CCC(C(Br)CBr)C1: addition of bromine to the C=C bond; -126
C=CC1CCN(F)C1 + O -> OCCC1CCN(F)C1: addition of water to the C=C bond; -35
C=CC1CCN(F)C1 + [H][H] -> CCC1CCN(F)C1: hydrogenation of the C=C bond; -126
C=CC1CCN(F)C1 + Cl -> CC(Cl)C1CCN(F)C1: addition of hydrogen chloride to the C=C bond; -77
BrCNCC1CC1 + [H][H] -> CCCCNCBr: opening of the three-membered ring with hydrogen; -148
BrCNCC1CC1 + [H][H] -> CC(C)CNCBr: opening of the three-membered ring with hydrogen; -156
BrCNCC1CC1 + C -> CC1CC1 + CNCBr: exchange of groups with methane; 22
BrCNCC1CC1 + Cl -> ClCNCC1CC1 + Br: exchange of bromine for chlorine; 11
ClCc1nccnn1 + ClCl -> ClC(Cl)c1nccnn1 + Cl: chlorination of a saturated carbon; -102
ClCc1nccnn1 + ClCl -> ClCc1ncc(Cl)nn1 + Cl: chlorination of the aromatic ring; -118
ClCc1nccnn1 + O[N+](=O)[O-] -> O=[N+]([O-])c1cnnc(CCl)n1 + O: nitration of the aromatic ring with nitric acid; -99
ClCc1nccnn1 + O[N+](=O)[O-] -> O=[N+]([O-])c1cnc(CCl)nn1 + O: nitration of the aromatic ring with nitric acid; -95
CC(=O)NCOC(C)=O + C -> CC + CC(=O)OCNC=O: exchange of groups with methane; 38
CC(=O)NCOC(C)=O + O -> CC(=O)NCO + CC(=O)O: hydrolysis of the C(=O)-O bond; 11
CC(=O)NCOC(C)=O + ClCl -> CC(=O)NCOC(=O)CCl + Cl: chlorination of a saturated carbon; -96
CC(=O)NCOC(C)=O + O -> CC(=O)O + CC(=O)OCN: hydrolysis of the C(=O)-N bond; 18
CCC1CCCC1Br + Cl -> CCC1CCCC1Cl + Br: exchange of bromine for chlorine; 9
CCC1CCCC1Br + ClCl -> CCC1C(Cl)CCC1Br + Cl: chlorination of a saturated carbon; -129
CCC1CCCC1Br -> CCC1=CCCC1 + Br: loss of hydrogen bromide; 63
CCC1CCCC1Br + N -> CCC1CCCC1N + Br: exchange of bromine for amino; 27
NC(=O)CNC[N+](=O)[O-] + C -> CC(N)=O + CNC[N+](=O)[O-]: exchange of groups with methane; 15
NC(=O)CNC[N+](=O)[O-] + C -> CCNC[N+](=O)[O-] + NC=O: exchange of groups with methane; 31
NC(=O)CNC[N+](=O)[O-] + O -> N + O=C(O)CNC[N+](=O)[O-]: hydrolysis of the C(=O)-N bond; 7
NC(=O)CNC[N+](=O)[O-] + ClCl -> NC(=O)CNC(Cl)[N+](=O)[O-] + Cl: chlorination of a saturated carbon; -105
C=COCC=CC=O + O -> C=COCC=CC(O)O: hydration of the carbonyl group; -12
C=COCC=CC=O + BrBr -> C=COCC(Br)C(Br)C=O: addition of bromine to the C=C bond; -98
C=COCC=CC=O + [H][H] -> C=COCC=CCO: hydrogenation of the C=O bond; -58
C=COCC=CC=O + Cl -> C=COCC(Cl)CC=O: addition of hydrogen chloride to the C=C bond; -52